Relaxed molecules: computed positions (Å); atoms in no particular order

atom  x (Å)   y (Å)   z (Å)
H1    1.549   -0.917  1.905
C2    1.665   -0.252  -0.664
H3    -1.521  1.150   -1.647
C4    2.511   -0.599  1.493
O5    2.348   0.322   0.437
H6    2.194   -1.146  -1.017
H7    -2.165  -2.593  0.286
H8    1.707   0.502   -1.451
C9    -1.919  -0.438  0.647
C10   -0.697  0.419   0.262
H11   -0.194  3.280   -1.734
H12   -2.468  -1.610  -1.131
H13   -1.829  -0.733  1.693
H14   0.080   -2.594  -1.098
C15   -1.840  -1.696  -0.240
O16   -1.568  2.705   -0.215
H17   3.086   -0.099  2.267
C18   -0.386  -1.740  -0.623
H19   0.551   2.875   -0.101
H20   -0.255  0.913   1.130
C21   -0.261  2.733   -0.802
H22   -2.854  0.110   0.539
C23   -1.028  1.491   -0.740
C24   0.244   -0.595  -0.351
H25   3.053   -1.488  1.156

Bonds of each atom but hydrogen, with their lengths:
C2: O5 1.417, H6 1.097, H8 1.091, C24 1.495
C4: H1 1.094, O5 1.411, H17 1.086, H25 1.094
O5: C2 1.417, C4 1.411
C9: C10 1.541, H13 1.091, C15 1.541, H22 1.089
C10: C9 1.541, H20 1.092, C23 1.504, C24 1.513
C15: H7 1.089, C9 1.541, H12 1.093, C18 1.504
O16: C21 1.433, C23 1.429
C18: H14 1.083, C15 1.504, C24 1.335
C21: H11 1.083, O16 1.433, H19 1.082, C23 1.461
C23: H3 1.087, C10 1.504, O16 1.429, C21 1.461
C24: C2 1.495, C10 1.513, C18 1.335

Double bond: C18=C24

SMILES: COCC1=CCC[C@@H]1[C@@H]1CO1

Atoms in the order of the SMILES: C4, O5, C2, C24, C18, C15, C9, C10, C23, C21, O16

---

atom  x (Å)   y (Å)   z (Å)
H1    0.991   -0.302  -2.145
C2    -1.693  0.393   0.428
H3    -1.127  -3.086  0.954
C4    1.573   0.078   -1.305
O5    0.828   -2.117  0.402
O6    -1.386  -2.179  0.761
N7    -0.445  -0.226  0.135
F8    -1.757  0.817   1.750
C9    -0.236  -1.552  0.432
H10   -2.506  -0.307  0.279
C11   0.786   1.816   0.300
C12   0.665   0.601   -0.236
H13   2.191   -0.735  -0.937
H14   2.213   0.885   -1.656
H15   1.563   2.477   -0.054
H16   -1.796  1.275   -0.197
H17   0.136   2.164   1.087

Bonds of each atom but hydrogen, with their lengths:
C2: N7 1.424, F8 1.390, H10 1.083, H16 1.086
C4: H1 1.090, C12 1.497, H13 1.086, H14 1.088
O5: C9 1.205
O6: H3 0.963, C9 1.351
N7: C2 1.424, C9 1.375, C12 1.433
F8: C2 1.390
C9: O5 1.205, O6 1.351, N7 1.375
C11: C12 1.333, H15 1.080, H17 1.078
C12: C4 1.497, N7 1.433, C11 1.333

Double bonds: O5=C9, C11=C12

SMILES: C=C(C)N(CF)C(=O)O

Atoms in the order of the SMILES: C11, C12, C4, N7, C2, F8, C9, O5, O6